**Conformers, calculated (gas phase, atoms numbered as in the SMILES, hydrogens last, from a machine-learned potential, ±0.1 kcal/mol)**

**C#Cc1cc(S(N)(=O)=O)nc([C@@](O)(NC)c2csc(N)n2)n1**

| conformer | shape | ΔE (kcal/mol) |
| --- | --- | --- |
| 1 | C4-C5-S6-N7 -143°; C5-S6-N7-H25 72°; N10-C11-C12-O13 88°; C11-C12-O13-H27 -97°; C11-C12-N14-C15 -168°; hydrogen bond O13-H···N21 2.06 Å | 0.00 |
| 2 | C4-C5-S6-N7 136°; C5-S6-N7-H25 54°; N10-C11-C12-O13 -174°; C11-C12-O13-H27 -5°; C11-C12-N14-C15 -53°; hydrogen bond O13-H···N22 1.97 Å | 0.20 |
| 3 | C4-C5-S6-N7 125°; C5-S6-N7-H25 -128°; N10-C11-C12-O13 48°; C11-C12-O13-H27 85°; C11-C12-N14-C15 160° | 2.79 |
| 4 | C4-C5-S6-N7 121°; C5-S6-N7-H25 -123°; N10-C11-C12-O13 -125°; C11-C12-O13-H27 -50°; C11-C12-N14-C15 -170° | 3.81 |
| 5 | C4-C5-S6-N7 -131°; C5-S6-N7-H25 -94°; N10-C11-C12-O13 -167°; C11-C12-O13-H27 -20°; C11-C12-N14-C15 -68°; hydrogen bond O13-H···N22 2.00 Å | 4.13 |

**C#Cc1cc(SC=O)cc(S(=O)(=O)NCN)c1**

| conformer | shape | ΔE (kcal/mol) |
| --- | --- | --- |
| 1 | C4-C5-S6-C7 -120°; C5-S6-C7-O8 -2°; C9-C10-S11-O12 33°; C10-S11-N14-C15 67°; S11-N14-C15-N16 157° | 0.00 |
| 2 | C4-C5-S6-C7 -123°; C5-S6-C7-O8 -2°; C9-C10-S11-O12 168°; C10-S11-N14-C15 -62°; S11-N14-C15-N16 -160° | 0.10 |
| 3 | C4-C5-S6-C7 122°; C5-S6-C7-O8 2°; C9-C10-S11-O12 162°; C10-S11-N14-C15 74°; S11-N14-C15-N16 -155° | 0.46 |
| 4 | C4-C5-S6-C7 -121°; C5-S6-C7-O8 -2°; C9-C10-S11-O12 154°; C10-S11-N14-C15 84°; S11-N14-C15-N16 -173° | 1.07 |
| 5 | C4-C5-S6-C7 -58°; C5-S6-C7-O8 3°; C9-C10-S11-O12 -24°; C10-S11-N14-C15 65°; S11-N14-C15-N16 152° | 1.38 |

**C#Cc1cc([N+](=O)[O-])c2nnn(CC(C)=O)c2c1OC**

| conformer | shape | ΔE (kcal/mol) |
| --- | --- | --- |
| 1 | C4-C5-N6-O7 11°; N11-N12-C13-C14 110°; N12-C13-C14-C15 174°; C17-C18-O19-C20 124° | 0.00 |
| 2 | C4-C5-N6-O7 173°; N11-N12-C13-C14 108°; N12-C13-C14-C15 -179°; C17-C18-O19-C20 122° | 0.03 |
| 3 | C4-C5-N6-O7 172°; N11-N12-C13-C14 -115°; N12-C13-C14-C15 22°; C17-C18-O19-C20 114° | 1.05 |
| 4 | C4-C5-N6-O7 -8°; N11-N12-C13-C14 -106°; N12-C13-C14-C15 -170°; C17-C18-O19-C20 113° | 1.58 |

**C#Cc1cc([Si](C)(C)C)c(S)c(NC)c1NC**

| conformer | shape | ΔE (kcal/mol) |
| --- | --- | --- |
| 1 | C4-C5-Si6-C7 119°; C5-C10-S11-H29 -116°; C10-C12-N13-C14 128°; C12-C15-N16-C17 -60° | 0.00 |
| 2 | C4-C5-Si6-C7 -125°; C5-C10-S11-H29 161°; C10-C12-N13-C14 -75°; C12-C15-N16-C17 84° | 0.18 |
| 3 | C4-C5-Si6-C7 -122°; C5-C10-S11-H29 125°; C10-C12-N13-C14 98°; C12-C15-N16-C17 -150° | 0.32 |

**C#Cc1cc2c(NN)c(O)c(CCO)nc2cc1CCl**

| conformer | shape | ΔE (kcal/mol) |
| --- | --- | --- |
| 1 | C5-C6-N7-N8 -149°; C6-N7-N8-H24 85°; C6-C9-O10-H26 -14°; C9-C11-C12-C13 172°; C11-C12-C13-O14 64°; hydrogen bond O14-H···N15 2.09 Å | 0.00 |
| 2 | C5-C6-N7-N8 150°; C6-N7-N8-H24 156°; C6-C9-O10-H26 13°; C9-C11-C12-C13 170°; C11-C12-C13-O14 65°; hydrogen bond O14-H···N15 2.08 Å | 0.12 |
| 3 | C5-C6-N7-N8 -52°; C6-N7-N8-H24 155°; C6-C9-O10-H26 144°; C9-C11-C12-C13 79°; C11-C12-C13-O14 -72°; hydrogen bond O10-H···O14 1.78 Å | 1.94 |
| 4 | C5-C6-N7-N8 59°; C6-N7-N8-H24 -96°; C6-C9-O10-H26 143°; C9-C11-C12-C13 79°; C11-C12-C13-O14 -71°; hydrogen bond O10-H···O14 1.79 Å | 2.30 |
| 5 | C5-C6-N7-N8 -150°; C6-N7-N8-H24 85°; C6-C9-O10-H26 -15°; C9-C11-C12-C13 81°; C11-C12-C13-O14 -79° | 2.40 |

**C#Cc1cc2c(Oc3occc3OC)ncnc2cn1**

| conformer | shape | ΔE (kcal/mol) |
| --- | --- | --- |
| 1 | C5-C6-O7-C8 177°; C6-O7-C8-O9 -82°; C11-C12-O13-C14 174° | 0.00 |
| 2 | C5-C6-O7-C8 -179°; C6-O7-C8-O9 -88°; C11-C12-O13-C14 1° | 0.74 |
| 3 | C5-C6-O7-C8 177°; C6-O7-C8-O9 90°; C11-C12-O13-C14 3° | 0.74 |